Vibrations of CS(=O)(=O)[C@@H]1C(=O)OC[C@@H]1CC(=O)O, C7H10O6S, computed (isolated molecules, harmonic):

Vibrational wavenumbers, cm⁻¹: 53, 61, 77, 86, 135, 162, 172, 194, 226, 253, 271, 320, 340, 363, 426, 492, 495, 521, 564, 613, 641, 654, 677, 707, 778, 804, 890, 902, 924, 951, 980, 988, 1061, 1074, 1098, 1152, 1168, 1192, 1205, 1212, 1240, 1243, 1288, 1297, 1354, 1360, 1368, 1385, 1420, 1447, 1454, 1461, 1478, 1526, 1813, 1836, 3053, 3066, 3067, 3084, 3123, 3129, 3149, 3169, 3192, 3774
Zero-point energy: 4.938 eV
Entropy at 298.15 K (vibrations below 60 cm^-1 counted as 60): 486.3 J/(mol K)
Rotational constants (GHz): 0.945, 0.542, 0.432